## Calculated proton affinities of C=CC(N)SC=CCC#N (isolated molecules, 298.15 K, machine-learned potential, ±2 kJ/mol)

ion formed,atom,proton affinity (kJ/mol)
C=CC([NH3+])SC=CCC#N,N,933
C=CC(N)SC=CCC#[NH+],N,821